Conformers (calculated, isolated molecules, atoms numbered as in the SMILES, hydrogens last, ±0.1 kcal/mol):

**Cc1ccc(/C=C/COO)cc1**

| conformer | shape | energy above the lowest (kcal/mol) |
| --- | --- | --- |
| 1 | C4-C5-C6-C7 173°; C6-C7-C8-O9 113°; C7-C8-O9-O10 -72°; C8-O9-O10-H22 88° | 0.00 |
| 2 | C4-C5-C6-C7 172°; C6-C7-C8-O9 118°; C7-C8-O9-O10 171°; C8-O9-O10-H22 118° | 0.96 |
| 3 | C4-C5-C6-C7 -8°; C6-C7-C8-O9 112°; C7-C8-O9-O10 70°; C8-O9-O10-H22 -113° | 1.10 |
| 4 | C4-C5-C6-C7 167°; C6-C7-C8-O9 -18°; C7-C8-O9-O10 -74°; C8-O9-O10-H22 84° | 1.14 |
| 5 | C4-C5-C6-C7 -4°; C6-C7-C8-O9 -116°; C7-C8-O9-O10 -177°; C8-O9-O10-H22 117° | 1.18 |

**Cc1ccc(/C=C\COO)cc1**

| conformer | shape | energy above the lowest (kcal/mol) |
| --- | --- | --- |
| 1 | C4-C5-C6-C7 -35°; C6-C7-C8-O9 93°; C7-C8-O9-O10 -180°; C8-O9-O10-H22 -116° | 0.00 |
| 2 | C4-C5-C6-C7 141°; C6-C7-C8-O9 121°; C7-C8-O9-O10 -70°; C8-O9-O10-H22 96° | 0.18 |
| 3 | C4-C5-C6-C7 145°; C6-C7-C8-O9 89°; C7-C8-O9-O10 65°; C8-O9-O10-H22 -101° | 0.19 |
| 4 | C4-C5-C6-C7 135°; C6-C7-C8-O9 126°; C7-C8-O9-O10 -69°; C8-O9-O10-H22 -122° | 1.14 |
| 5 | C4-C5-C6-C7 131°; C6-C7-C8-O9 -7°; C7-C8-O9-O10 -69°; C8-O9-O10-H22 102° | 1.16 |

**C=C[C@@H]1CCC[C@@](O)([C@@H](N)C#C[Si](C)(C)C)OC1**

| conformer | shape | energy above the lowest (kcal/mol) |
| --- | --- | --- |
| 1 | C1-C2-C3-C4 2°; C6-C7-O8-H29 162°; C6-C7-C9-N10 -174°; C7-C9-N10-H31 169°; hydrogen bond O8-H···N10 2.14 Å | 0.00 |
| 2 | C1-C2-C3-C4 3°; C6-C7-O8-H29 172°; C6-C7-C9-N10 65°; C7-C9-N10-H31 63° | 1.47 |
| 3 | C1-C2-C3-C4 -127°; C6-C7-O8-H29 171°; C6-C7-C9-N10 68°; C7-C9-N10-H31 63° | 2.78 |
| 4 | C1-C2-C3-C4 -115°; C6-C7-O8-H29 172°; C6-C7-C9-N10 65°; C7-C9-N10-H31 63° | 3.44 |
| 5 | C1-C2-C3-C4 -127°; C6-C7-O8-H29 169°; C6-C7-C9-N10 71°; C7-C9-N10-H31 -65° | 4.58 |

**C=C[C@@H]1CCC[C@@](O)([C@H](N)C#C[Si](C)(C)C)OC1**

| conformer | shape | energy above the lowest (kcal/mol) |
| --- | --- | --- |
| 1 | C1-C2-C3-C4 -120°; C6-C7-O8-H29 163°; C6-C7-C9-N10 -174°; C7-C9-N10-H31 170°; hydrogen bond O8-H···N10 2.12 Å | 0.00 |
| 2 | C1-C2-C3-C4 -114°; C6-C7-O8-H29 161°; C6-C7-C9-N10 -173°; C7-C9-N10-H31 170°; hydrogen bond O8-H···N10 2.11 Å | 2.64 |
| 3 | C1-C2-C3-C4 0°; C6-C7-O8-H29 162°; C6-C7-C9-N10 -173°; C7-C9-N10-H31 -73°; hydrogen bond O8-H···N10 2.12 Å | 2.96 |
| 4 | C1-C2-C3-C4 -118°; C6-C7-O8-H29 164°; C6-C7-C9-N10 -171°; C7-C9-N10-H31 170°; hydrogen bond O8-H···N10 2.10 Å | 3.61 |
| 5 | C1-C2-C3-C4 119°; C6-C7-O8-H29 161°; C6-C7-C9-N10 -173°; C7-C9-N10-H31 170°; hydrogen bond O8-H···N10 2.11 Å | 3.65 |